## Conformers, calculated (gas phase, atoms numbered as in the SMILES, hydrogens last, ±0.4 kJ/mol)

### CC(=O)/C=C/C=C/O

conformer  shape                                                     relative energy (kJ/mol)
1          C1-C2-C4-C5 0°; C4-C5-C6-C7 180°; C6-C7-O8-H16 0°         0.00
2          C1-C2-C4-C5 -180°; C4-C5-C6-C7 180°; C6-C7-O8-H16 0°      0.56
3          C1-C2-C4-C5 -180°; C4-C5-C6-C7 -180°; C6-C7-O8-H16 -180°  3.84
4          C1-C2-C4-C5 0°; C4-C5-C6-C7 -180°; C6-C7-O8-H16 180°      4.33
5          C1-C2-C4-C5 -2°; C4-C5-C6-C7 27°; C6-C7-O8-H16 3°         14.14

### CC(=O)/C=C/C=C\O

conformer  shape                                                  relative energy (kJ/mol)
1          C1-C2-C4-C5 -179°; C4-C5-C6-C7 -180°; C6-C7-O8-H16 0°  0.00
2          C1-C2-C4-C5 0°; C4-C5-C6-C7 -180°; C6-C7-O8-H16 180°   1.04
3          C1-C2-C4-C5 0°; C4-C5-C6-C7 180°; C6-C7-O8-H16 0°      2.72
4          C1-C2-C4-C5 179°; C4-C5-C6-C7 179°; C6-C7-O8-H16 180°  4.51
5          C1-C2-C4-C5 0°; C4-C5-C6-C7 -32°; C6-C7-O8-H16 -4°     7.47

### CC(=O)/C=C\C=C/O

conformer  shape                                                                                 relative energy (kJ/mol)
1          C1-C2-C4-C5 170°; C4-C5-C6-C7 28°; C6-C7-O8-H16 -27°; hydrogen bond O8-H···O3 1.57 Å  0.00
2          C1-C2-C4-C5 178°; C4-C5-C6-C7 -179°; C6-C7-O8-H16 180°                                6.83
3          C1-C2-C4-C5 178°; C4-C5-C6-C7 -180°; C6-C7-O8-H16 0°                                  7.67
4          C1-C2-C4-C5 -1°; C4-C5-C6-C7 -179°; C6-C7-O8-H16 179°                                 15.97
5          C1-C2-C4-C5 0°; C4-C5-C6-C7 -180°; C6-C7-O8-H16 0°                                    16.18

### CC(=O)/C=C\C=C\O

conformer  shape                                                    relative energy (kJ/mol)
1          C1-C2-C4-C5 180°; C4-C5-C6-C7 -179°; C6-C7-O8-H16 0°     0.00
2          C1-C2-C4-C5 177°; C4-C5-C6-C7 -180°; C6-C7-O8-H16 -180°  8.85
3          C1-C2-C4-C5 -1°; C4-C5-C6-C7 -180°; C6-C7-O8-H16 0°      13.25
4          C1-C2-C4-C5 0°; C4-C5-C6-C7 -179°; C6-C7-O8-H16 -180°    16.61
5          C1-C2-C4-C5 -178°; C4-C5-C6-C7 -1°; C6-C7-O8-H16 -180°   20.49

### CC(=O)Nc1cccc2nnc3ocnc3c12

conformer  shape                                                              relative energy (kJ/mol)
1          C1-C2-N4-C5 178°; C2-N4-C5-C6 1°; hydrogen bond N4-H···N15 2.07 Å  0.00
2          C1-C2-N4-C5 0°; C2-N4-C5-C6 0°; hydrogen bond N4-H···N15 2.05 Å    25.02